# Calculated bonds broken and formed (isolated molecules, 298.15 K, bond dissociation enthalpies in kJ/mol, ±2 kJ/mol)

CC(=O)CCC(=O)C#N + hydrogen chloride (Cl) -> CC(=O)CCl + CC(=O)C#N; broken C-C in CC(=O)CCC(=O)C#N 332.6, Cl-H in hydrogen chloride (Cl) 431.1; formed C-Cl in CC(=O)CCl 318.9, C-H in CC(=O)C#N 400.6; ΔH 763.7 - 719.5 = 44.2 kJ/mol

OCC(Cl)CF + methane (C) -> CC(CO)CF + hydrogen chloride (Cl); broken C-Cl in OCC(Cl)CF 359.9, C-H in methane (C) 438.0; formed C-C in CC(CO)CF 377.9, Cl-H in hydrogen chloride (Cl) 431.1; ΔH 797.9 - 809.0 = -11.1 kJ/mol

CCCC(O)CC + hydrogen sulfide (S) -> methanethiol (CS) + CCCC(C)O; broken C-C in CCCC(O)CC 376.4, S-H in hydrogen sulfide (S) 380.5; formed C-S in methanethiol (CS) 311.1, C-H in CCCC(C)O 427.2; ΔH 756.9 - 738.3 = 18.6 kJ/mol

C=Cc1ccc(C)cc1 + chlorine (ClCl) -> C=Cc1ccc(C)cc1Cl + hydrogen chloride (Cl); broken C-H in C=Cc1ccc(C)cc1 471.7, Cl-Cl in chlorine (ClCl) 242.0; formed C-Cl in C=Cc1ccc(C)cc1Cl 404.1, H-Cl in hydrogen chloride (Cl) 431.1; ΔH 713.7 - 835.2 = -121.5 kJ/mol